Calculated geometry and vibrations of C=C[C@H](CC)S/C=C/OC(F)(F)F, C8H11F3OS (isolated molecules, Å, at the energy minimum):

24
C8H11F3OS
C -0.388 -2.406 1.243
H 0.180 -2.474 2.174
F 1.050 2.204 -3.954
C -1.810 -2.904 1.458
S 1.397 -0.570 0.390
F 3.160 2.323 -3.601
H -2.254 1.005 0.505
H -0.458 -0.067 2.752
C 1.756 1.326 -1.457
O 1.767 2.642 -1.894
C -1.820 0.920 1.493
H -2.330 -2.305 2.204
H 0.123 -3.035 0.513
H -2.383 -2.852 0.531
C 1.230 1.040 -0.271
H 2.231 0.602 -2.104
H -2.171 1.603 2.253
C -0.355 -0.960 0.753
H -0.909 -0.871 -0.183
H -1.809 -3.940 1.794
C -0.891 0.002 1.759
C 1.979 2.809 -3.214
H 0.756 1.809 0.326
F 1.951 4.101 -3.471

Vibrational wavenumbers, cm⁻¹: 17, 32, 44, 60, 93, 99, 113, 142, 207, 218, 248, 282, 311, 326, 378, 388, 450, 467, 487, 623, 635, 649, 685, 781, 798, 818, 855, 898, 925, 938, 941, 959, 1018, 1034, 1084, 1131, 1146, 1182, 1211, 1232, 1237, 1278, 1283, 1317, 1322, 1343, 1349, 1374, 1419, 1461, 1498, 1506, 1513, 1685, 1686, 3035, 3041, 3055, 3081, 3117, 3126, 3141, 3150, 3180, 3218, 3238
Zero-point energy: 476 kJ/mol
Entropy at 298.15 K (vibrations below 60 cm^-1 counted as 60): 516.1 J/(mol K)
Rotational constants (GHz): 1.548, 0.243, 0.233